Computed effects of one substituent (isolated molecules, 298.15 K, machine-learned potential, ±2 kJ/mol):

Bond dissociation enthalpy

substituent: molecule | product | bond dissociation enthalpy (kJ/mol)
amino: Nc1cccc(S(=O)(=O)NCc2ccccc2)c1 | Nc1c[c]cc(S(=O)(=O)NCc2ccccc2)c1 + [H] | 471.9
methyl: Cc1cccc(S(=O)(=O)NCc2ccccc2)c1 | Cc1c[c]cc(S(=O)(=O)NCc2ccccc2)c1 + [H] | 472.4
hydroxy: O=S(=O)(NCc1ccccc1)c1cccc(O)c1 | O=S(=O)(NCc1ccccc1)c1c[c]cc(O)c1 + [H] | 473.0
H: O=S(=O)(NCc1ccccc1)c1ccccc1 | O=S(=O)(NCc1ccccc1)c1c[c]ccc1 + [H] | 473.1
mercapto: O=S(=O)(NCc1ccccc1)c1cccc(S)c1 | O=S(=O)(NCc1ccccc1)c1c[c]cc(S)c1 + [H] | 473.1
bromo: O=S(=O)(NCc1ccccc1)c1cccc(Br)c1 | O=S(=O)(NCc1ccccc1)c1c[c]cc(Br)c1 + [H] | 473.5
chloro: O=S(=O)(NCc1ccccc1)c1cccc(Cl)c1 | O=S(=O)(NCc1ccccc1)c1c[c]cc(Cl)c1 + [H] | 473.8
fluoro: O=S(=O)(NCc1ccccc1)c1cccc(F)c1 | O=S(=O)(NCc1ccccc1)c1c[c]cc(F)c1 + [H] | 475.2

trifluoromethyl: [N-]=[N+]=CCC(O)CC(F)(F)F | [N-]=[N+]=C[CH]C(O)CC(F)(F)F + [H] | 313.5
ethyl: CCCC(O)CC=[N+]=[N-] | CCCC(O)[CH]C=[N+]=[N-] + [H] | 316.3
hydroxy: [N-]=[N+]=CCC(O)CO | [N-]=[N+]=C[CH]C(O)CO + [H] | 316.4
tert-butyl: CC(C)(C)CC(O)CC=[N+]=[N-] | CC(C)(C)CC(O)[CH]C=[N+]=[N-] + [H] | 316.5
carboxy: [N-]=[N+]=CCC(O)CC(=O)O | [N-]=[N+]=C[CH]C(O)CC(=O)O + [H] | 317.8
H: CC(O)CC=[N+]=[N-] | CC(O)[CH]C=[N+]=[N-] + [H] | 317.9
hydroxymethyl: [N-]=[N+]=CCC(O)CCO | [N-]=[N+]=C[CH]C(O)CCO + [H] | 318.0
fluoro: [N-]=[N+]=CCC(O)CF | [N-]=[N+]=C[CH]C(O)CF + [H] | 348.9

Proton affinity

substituent: molecule | product | proton affinity (kJ/mol)
methylsulfonyl: CS(=O)(=O)CC(=O)CCl | CS(=O)(=O)CC(=[OH+])CCl | 798.7
methoxy: COCC(=O)CCl | COCC(=[OH+])CCl | 817.2
2-thienyl: O=C(CCl)Cc1cccs1 | [OH+]=C(CCl)Cc1cccs1 | 818.0
dihydroxyboryl: O=C(CCl)CB(O)O | OB(O)CC(=[OH+])CCl | 829.7
silyl: O=C(C[SiH3])CCl | [OH+]=C(C[SiH3])CCl | 833.2
benzyl: O=C(CCl)CCc1ccccc1 | [OH+]=C(CCl)CCc1ccccc1 | 838.8